**Computed electron affinities of radicals (gas phase, 298.15 K, machine-learned potential, ±0.5 kcal/mol)**

radical: anion; electron affinity (kcal/mol)
- N#CN1CC[N]C1: N#CN1CC[N-]C1; 39.3
- COc1ccc(CCC[O])cc1: COc1ccc(CCC[O-])cc1; 47.7
- [N-]=[N+]=NC(=O)CC[O]: [N-]=[N+]=NC(=O)CC[O-]; 53.5
- [N-]=[N+]=NC(=O)[CH]CO: [N-]=[N+]=NC(=O)[CH-]CO; 58.8
- [O]Cc1cccc(S(=O)(=O)NCO)c1: O=S(=O)(NCO)c1cccc(C[O-])c1; 60.5
- OCc1cccc2c1[N]C(Cl)=C2: OCc1cccc2cc(Cl)[n-]c12; 72.0
- O=S(=O)([N]CO)c1cccc(CO)c1: O=S(=O)([N-]CO)c1cccc(CO)c1; 82.9